Calculated electron affinities of radicals (isolated molecules, 298.15 K, machine-learned potential, ±2 kJ/mol)

{"radical": "C=CN1CC[C](C(=O)OC)CC1", "anion": "C=CN1CC[C-](C(=O)OC)CC1", "electron_affinity_kj_per_mol": 161.6}
{"radical": "CC(=O)O[CH]S(N)(=O)=O", "anion": "CC(=O)O[CH-]S(N)(=O)=O", "electron_affinity_kj_per_mol": 207.1}
{"radical": "[CH2]C(=O)OCS(N)(=O)=O", "anion": "[CH2-]C(=O)OCS(N)(=O)=O", "electron_affinity_kj_per_mol": 257.1}
{"radical": "[CH2]S(=O)(=O)c1cc(C(=O)OC)n[nH]1", "anion": "[CH2-]S(=O)(=O)c1cc(C(=O)OC)n[nH]1", "electron_affinity_kj_per_mol": 278.7}
{"radical": "CC(=O)OCS([NH])(=O)=O", "anion": "CC(=O)OCS([NH-])(=O)=O", "electron_affinity_kj_per_mol": 342.6}
{"radical": "[O]C(=O)c1cncnc1", "anion": "O=C([O-])c1cncnc1", "electron_affinity_kj_per_mol": 396.3}
{"radical": "COC(=O)C1=N[N]C(S(C)(=O)=O)=C1", "anion": "COC(=O)c1cc(S(C)(=O)=O)[n-]n1", "electron_affinity_kj_per_mol": 423.2}